**Geometry (calculated, gas phase, Å, at the energy minimum)**

16
C5H8O3
O 2.5032 -0.4142 1.2599
O -0.5019 0.9808 0.0826
H 1.1050 -1.6756 -2.2054
H -2.4892 1.4864 0.3794
H 0.4594 -0.0038 -2.0204
H -1.6034 -0.7635 0.0592
C 1.8858 -0.6059 0.2650
H -1.3085 2.8141 0.3276
C 0.9747 -0.8283 -1.5398
O 2.2714 -0.3804 -1.0255
C 0.5092 -1.1412 -0.1148
C -0.6566 -0.3682 0.4471
C -1.4841 1.8012 0.6750
H -0.6660 -0.4736 1.5380
H 0.4117 -2.2021 0.1068
H -1.4106 1.7743 1.7653
SMILES: COC[C@H]1COC1=O

45
C13H27N3O2
H -1.2593 1.8125 1.8593
H 2.7427 2.9286 -2.5817
O 1.2096 -1.3353 -2.0466
H -1.3464 -3.1474 3.0620
C -2.4264 -1.5799 -1.7239
H 0.6391 0.7946 3.3515
H 0.0678 -3.1957 2.0130
H 1.2519 2.8750 2.4519
C -0.7407 -2.5591 2.3730
H 1.1984 0.3377 -0.1824
C -1.5768 -2.0607 1.2012
H 1.2087 3.6765 -2.1138
C 1.2081 2.4397 0.3475
C 2.3838 3.0358 -0.4208
C -0.8507 0.7999 1.8081
H 0.2869 -1.3622 0.3906
H -1.9854 -2.9278 0.6900
H 0.3789 3.1514 0.3051
H -2.6627 -0.5235 -1.8295
H 2.5086 1.7774 1.9316
C 0.6178 0.8181 2.2603
C 1.9232 2.8847 -1.8668
H 1.1062 -0.1041 1.9424
N -0.1803 -1.0341 -2.2571
C -0.7761 -1.2138 0.1843
N -0.6712 -3.1845 -1.2193
H -0.9316 -3.6097 -2.1014
H -0.3830 -1.4927 -3.1424
H -2.4252 -1.4808 1.5736
C -0.9906 -1.7573 -1.2562
H -1.4256 0.2037 2.5169
H 1.6045 -0.4482 -2.0981
H -0.2941 -1.7409 2.9377
C 0.7757 1.2773 -0.5411
H -2.2302 0.3475 0.2545
N 1.2981 1.5532 -1.8764
H 0.5355 1.4667 -2.5357
H 2.5997 4.0683 -0.1515
H -2.5667 -2.0601 -2.6948
O -0.6281 1.1537 -0.5919
H -3.1168 -2.0407 -1.0215
H 3.2844 2.4408 -0.2524
C -1.1492 0.2716 0.3915
H 0.3350 -3.2807 -1.1384
C 1.4524 2.0245 1.7978
SMILES: CC[C@H]([C@H]1CCC[C@H]2CCN[C@@H]2O1)[C@](C)(N)NO